Distorted molecules, calculated positions (Å) and forces (kJ/mol/Å, ±0.9). Atoms in the order of the SMILES, hydrogens last

CCNC(=O)[C@H](N)O

Energy above the relaxed shape: 22.1 kJ/mol

18
positions, forces
C -1.282 -1.803 -1.281 66.6 -145.2 -9.5
C 0.222 -1.578 -1.119 -109.5 157.0 47.3
N 0.500 -0.601 -0.047 18.7 -189.8 -28.6
C 0.460 0.703 -0.266 -69.5 66.6 61.2
O 0.137 1.246 -1.322 41.8 -24.0 27.3
C 0.754 1.533 1.013 87.4 100.1 -275.9
N 0.247 0.909 2.158 -55.0 32.7 128.6
O 0.241 2.826 0.745 -28.0 27.1 1.5
H -1.454 -2.518 -2.111 0.9 40.3 40.5
H -1.715 -2.234 -0.377 0.9 5.1 -3.4
H -1.761 -0.884 -1.503 -43.6 80.5 -21.4
H 0.762 -2.457 -0.917 52.7 -109.9 32.1
H 0.593 -1.145 -2.023 33.0 22.9 -56.4
H 0.622 -0.949 0.905 -5.2 54.4 -52.7
H 1.858 1.623 1.054 -41.3 -21.5 36.4
H 0.623 1.416 2.960 -25.0 -33.4 -7.3
H -0.768 1.060 2.176 46.6 -18.5 4.0
H 0.031 2.891 -0.216 28.4 -44.5 76.2

CO[C@](O)(CF)OC(C)=O

Energy above the relaxed shape: 702.1 kJ/mol

19
positions, forces
C -1.600 -1.624 -1.288 383.9 -387.4 250.3
O -1.932 -0.726 -0.400 87.4 625.2 521.1
C -0.700 -0.240 0.588 -401.1 -183.0 -336.6
O -0.303 -1.280 1.183 439.8 -119.9 340.7
C -1.165 0.819 1.442 -429.0 50.4 195.6
F -1.520 1.970 0.830 -40.1 85.4 -133.9
O 0.284 0.248 -0.288 -1135.8 -219.6 -580.7
C 1.316 0.496 0.083 1734.4 576.3 458.8
C 2.316 1.302 -1.003 -1531.5 -919.3 -659.9
O 1.886 0.341 1.251 -298.5 -124.7 -202.3
H -2.523 -1.996 -1.521 -190.7 -88.2 -236.7
H -0.800 -1.242 -1.927 -50.0 -74.9 -89.4
H -1.237 -2.529 -0.559 19.9 105.2 -225.9
H 0.800 -0.820 1.672 -232.9 -69.0 -153.2
H -0.454 1.172 2.133 106.6 -58.8 118.4
H -2.153 0.398 1.946 216.3 67.0 -67.9
H 2.497 0.437 -1.869 -44.5 235.4 194.5
H 3.062 1.556 -0.699 1458.1 442.3 667.7
H 1.813 2.131 -1.418 -92.3 58.0 -60.8

COC(=O)c1ccnc([S@](C)=O)n1

Energy above the relaxed shape: 446.3 kJ/mol

21
positions, forces
C -2.030 3.077 0.599 817.9 550.3 -353.4
O -1.134 1.919 0.190 -182.1 198.5 182.2
C -0.936 1.275 1.314 -128.9 -29.9 328.1
O -1.474 1.642 2.437 265.1 -223.7 -411.5
C -0.078 0.017 1.068 76.8 25.7 -117.5
C 0.194 -0.858 2.117 549.5 24.2 -1356.6
C 1.057 -1.837 1.725 91.5 -409.9 -177.7
N 1.614 -2.148 0.475 -146.3 215.6 -40.7
C 1.217 -1.264 -0.515 85.9 169.4 430.6
S 2.155 -1.103 -2.086 26.3 -469.7 123.9
C 0.540 -1.301 -2.897 -94.4 -174.8 -51.9
O 2.930 -2.479 -2.126 -160.8 347.5 -47.9
N 0.468 -0.173 -0.203 -103.6 24.1 86.3
H -2.032 3.662 -0.397 -9.1 -87.8 137.4
H -1.472 3.942 1.368 -157.6 -309.3 -186.6
H -2.948 2.888 0.797 -542.9 -198.0 189.8
H -0.170 -0.818 2.905 -559.3 78.9 1246.5
H 1.175 -2.767 2.288 32.3 78.0 76.1
H -0.082 -0.451 -2.600 31.1 6.4 -30.3
H -0.053 -2.273 -2.498 174.1 194.6 -110.9
H 0.783 -1.328 -3.989 -65.6 -10.1 84.3

C#CCSC(=O)CC(F)F

Energy above the relaxed shape: 105.5 kJ/mol

16
positions, forces
C 2.127 1.597 -3.605 138.5 225.5 -227.6
C 1.605 0.887 -2.824 -14.5 -92.6 89.5
C 1.027 -0.009 -1.917 -462.0 -109.4 36.1
S 0.354 0.951 -0.452 15.3 -15.8 -30.3
C -0.562 -0.311 0.339 98.5 -328.6 -188.4
O -0.529 -1.501 -0.172 -82.4 409.7 254.3
C -1.260 0.149 1.662 174.5 25.9 -240.5
C -1.075 -0.896 2.623 100.0 32.2 400.4
F -1.821 -0.552 3.810 103.3 -77.1 -183.2
F 0.261 -0.934 3.028 -122.2 -3.7 -33.2
H 2.554 2.283 -4.316 -18.0 -39.1 36.3
H 0.005 -0.488 -2.408 258.5 91.9 119.6
H 1.619 -0.802 -1.525 51.8 -44.5 5.9
H -2.265 0.213 1.427 -210.3 26.8 -37.3
H -0.892 1.116 1.990 11.8 -7.4 4.9
H -1.335 -1.864 2.291 -42.7 -93.6 -6.6

CP(C)/C=C\C1CCC1

Energy above the relaxed shape: 103.4 kJ/mol

24
positions, forces
C 2.406 -2.331 -0.343 -185.3 -265.2 29.8
P 1.091 -1.560 0.646 -166.0 23.5 6.3
C 0.142 -3.059 1.190 72.3 -33.5 157.6
C -0.135 -1.130 -0.673 60.1 220.7 -13.8
C -0.632 0.135 -0.903 8.6 -118.1 86.2
C -0.488 1.324 0.040 128.7 -35.3 -215.0
C -1.726 2.053 0.466 -186.4 78.9 -499.7
C -1.043 3.390 0.259 199.7 76.2 119.4
C 0.012 2.694 -0.689 -300.5 -156.1 -13.3
H 1.964 -3.088 -1.042 30.9 71.2 25.1
H 2.995 -2.937 0.341 42.8 31.1 3.4
H 2.941 -1.618 -0.868 121.7 123.2 -85.3
H 0.775 -3.586 1.947 -41.8 21.2 -53.3
H -0.801 -2.841 1.715 40.1 38.3 -24.8
H -0.100 -3.766 0.419 7.1 -22.8 -63.7
H -0.286 -1.880 -1.427 -23.1 -35.6 -27.8
H -1.274 0.278 -1.795 34.9 5.5 57.1
H 0.169 1.067 0.876 -13.1 11.8 -9.7
H -2.121 1.815 1.361 -142.9 -63.1 284.6
H -2.611 1.953 -0.414 213.7 1.9 221.9
H -1.602 4.295 -0.031 28.1 -51.4 -5.9
H -0.443 3.609 1.190 -79.3 12.6 -66.7
H -0.375 2.690 -1.734 33.5 -7.4 59.9
H 1.052 2.838 -0.692 116.2 72.4 27.8

CC(C)(C)/C=C/B(O)O

Energy above the relaxed shape: 115.4 kJ/mol

22
positions, forces
C 0.760 -2.099 0.076 -1.2 2.1 0.3
C -0.138 -0.942 0.528 -1.2 -2.9 -0.4
C -1.583 -1.442 0.620 -0.3 0.9 -1.3
C 0.317 -0.447 1.895 2.3 -1.3 -1.1
C -0.081 0.131 -0.525 0.4 -0.8 2.5
C 0.305 1.406 -0.382 -3.2 -6.8 -4.1
B 0.302 2.401 -1.575 10.7 -0.4 49.3
O 0.686 3.712 -1.456 158.1 166.1 498.7
O -0.097 1.975 -2.806 0.6 6.5 -6.2
H 1.801 -1.781 0.018 0.9 -0.1 -0.3
H 0.460 -2.462 -0.908 0.0 -0.1 -0.1
H 0.690 -2.929 0.780 0.1 -0.8 1.1
H -2.251 -0.642 0.941 0.6 -0.8 -0.1
H -1.931 -1.807 -0.348 0.7 0.6 1.2
H -1.654 -2.261 1.337 -0.2 -0.3 0.0
H 1.348 -0.093 1.863 0.0 0.1 0.3
H 0.262 -1.260 2.620 -0.3 -0.4 0.1
H -0.315 0.366 2.252 -1.2 1.4 0.4
H -0.397 -0.193 -1.515 -0.8 -0.7 -1.2
H 0.622 1.740 0.602 0.6 1.9 -0.4
H 1.030 4.014 -0.300 -165.9 -164.8 -535.4
H -0.055 2.683 -3.452 -0.5 0.5 -3.4

C#CC/C=C/S[C@H](C=C)[C@H]1CO1

Energy above the relaxed shape: 811.2 kJ/mol

24
positions, forces
C -3.283 1.773 0.564 1600.3 952.0 -327.2
C -2.235 2.408 0.246 -725.2 -359.1 179.1
C -1.310 3.335 -0.036 889.1 277.2 48.0
C 0.115 2.571 -0.828 -365.1 -493.9 269.6
C 0.020 1.055 -0.828 32.3 487.3 -61.0
S 1.360 0.213 -1.491 119.3 245.8 -149.9
C 1.313 -1.333 -0.778 -521.3 9.9 312.9
C -0.034 -1.940 -1.070 164.6 6.1 -419.5
C -0.885 -2.151 -0.136 -574.2 -347.0 -378.3
C 1.419 -1.258 0.797 86.3 360.0 -966.5
C 2.054 -2.240 1.313 496.8 -287.8 177.4
O 2.867 -0.993 0.842 -66.4 -159.2 176.5
H -4.014 1.334 0.675 -1206.9 -750.5 201.8
H -0.671 3.863 1.145 -190.9 -155.7 -317.1
H -1.305 4.216 -0.691 -142.1 -33.7 40.4
H 1.043 3.106 -0.714 16.6 -6.5 -35.7
H -0.891 0.429 -0.742 29.7 100.8 27.3
H 2.053 -1.836 -1.250 244.3 -176.9 -72.2
H -0.294 -2.110 -2.221 48.8 15.7 260.9
H -1.010 -2.095 0.819 108.1 114.3 568.8
H -1.927 -2.719 -0.340 207.1 133.1 -62.5
H 0.933 -0.546 1.239 -316.5 341.4 248.7
H 2.122 -2.242 2.298 23.9 -54.1 425.8
H 2.345 -3.092 0.846 41.4 -219.3 -147.2

CO[C@@H]1CC[C@H](c2ccncc2)CC1

Energy above the relaxed shape: 960.3 kJ/mol

31
positions, forces
C 1.272 1.324 -3.248 696.3 -69.3 -148.6
O 1.411 1.140 -1.900 4.8 167.3 19.2
C 0.458 2.035 -1.080 357.2 234.0 -777.2
C 1.156 1.904 0.024 109.6 219.2 1356.7
C 0.903 0.590 0.881 363.0 -97.7 -321.9
C -0.503 0.139 0.819 313.9 -487.2 -390.1
C -0.443 -1.287 1.292 -843.8 749.7 759.9
C -1.410 -1.573 2.445 -118.5 533.5 -34.5
C -1.640 -2.773 2.952 21.5 -107.2 76.8
N -0.903 -3.787 2.384 -209.9 5.9 353.8
C -0.102 -3.527 1.413 -164.6 -169.9 26.8
C -0.061 -2.301 0.736 593.5 -751.1 -412.5
C -0.956 0.028 -0.669 -513.1 432.9 358.3
C -0.783 1.408 -1.181 -575.6 570.8 -366.4
H 1.482 2.286 -3.752 -109.4 13.9 85.7
H 0.538 0.712 -3.531 -309.1 -155.9 -217.8
H 2.371 0.784 -3.728 -292.1 93.1 108.8
H 0.617 3.223 -1.457 -94.7 -310.1 32.1
H 0.485 2.807 0.771 134.1 -204.8 -123.6
H 2.133 2.347 0.308 -32.9 -51.0 -145.6
H 1.256 0.578 1.923 13.9 47.4 -50.9
H 1.624 -0.290 0.238 -189.1 227.3 197.2
H -1.083 0.783 1.288 -290.7 229.7 249.4
H -2.136 -0.646 2.861 229.6 -223.5 -107.2
H -2.287 -2.915 3.878 79.4 -24.7 -159.4
H 0.161 -4.552 1.327 219.3 -24.8 -243.8
H 0.675 -2.236 -0.025 25.9 -4.5 -120.2
H -2.124 -0.144 -0.742 255.7 -62.2 -9.0
H -0.294 -0.336 -1.294 262.8 -370.2 -248.1
H -1.076 1.594 -2.321 49.9 -121.2 178.5
H -1.415 2.444 -0.925 13.0 -289.2 73.6